## Conformers (computed, isolated molecules, atoms numbered as in the SMILES, hydrogens last, ±0.4 kJ/mol)

### C#C[C@H]1C[C@]2(/N=C\c3cccnn3)[C@H]1[C@H](C(C)=O)[C@@H]2C=O

conformer: shape | relative energy (kJ/mol)
1: C4-C5-N6-C7 32°; N6-C7-C8-C9 41°; C14-C15-C16-C17 43°; C15-C19-C20-O21 -153° | 0.00
2: C4-C5-N6-C7 88°; N6-C7-C8-C9 135°; C14-C15-C16-C17 55°; C15-C19-C20-O21 135° | 4.40
3: C4-C5-N6-C7 81°; N6-C7-C8-C9 168°; C14-C15-C16-C17 85°; C15-C19-C20-O21 105° | 4.80
4: C4-C5-N6-C7 -143°; N6-C7-C8-C9 148°; C14-C15-C16-C17 83°; C15-C19-C20-O21 -129° | 5.22
5: C4-C5-N6-C7 59°; N6-C7-C8-C9 -164°; C14-C15-C16-C17 87°; C15-C19-C20-O21 100° | 5.56

### O=S(=O)(c1ccccc1)[C@]12CCCCC[C@H]1CCCN2

1: O1-S2-C4-C5 -14°; O1-S2-C10-C11 63°; S2 on C10 axial; C11 on C10 equatorial; C15 on C16 axial | 0.00
2: O1-S2-C4-C5 -146°; O1-S2-C10-C11 -174°; S2 on C10 axial; C11 on C10 equatorial; C15 on C16 axial | 0.06
3: O1-S2-C4-C5 27°; O1-S2-C10-C11 51°; S2 on C10 axial; C11 on C10 equatorial; C15 on C16 axial | 8.46
4: O1-S2-C4-C5 148°; O1-S2-C10-C11 -63° | 9.72
5: O1-S2-C4-C5 -18°; O1-S2-C10-C11 64° | 11.23

### CCC(=C=O)CCO

1: C1-C2-C3-C4 -1°; C2-C3-C6-C7 -72°; C3-C6-C7-O8 -62°; C6-C7-O8-H18 50° | 0.00
2: C1-C2-C3-C4 -88°; C2-C3-C6-C7 -65°; C3-C6-C7-O8 -61°; C6-C7-O8-H18 47° | 3.73
3: C1-C2-C3-C4 1°; C2-C3-C6-C7 -74°; C3-C6-C7-O8 176°; C6-C7-O8-H18 -180° | 6.48
4: C1-C2-C3-C4 -2°; C2-C3-C6-C7 -80°; C3-C6-C7-O8 65°; C6-C7-O8-H18 180° | 6.55
5: C1-C2-C3-C4 0°; C2-C3-C6-C7 -73°; C3-C6-C7-O8 179°; C6-C7-O8-H18 -65° | 7.34

### CN(C)C=C=CCS(C)(=O)=O

1: C1-N2-C4-C5 8°; C5-C6-C7-S8 113°; C6-C7-S8-C9 -65° | 0.00
2: C1-N2-C4-C5 -141°; C5-C6-C7-S8 -95°; C6-C7-S8-C9 -58° | 2.25
3: C1-N2-C4-C5 -141°; C5-C6-C7-S8 -103°; C6-C7-S8-C9 -176° | 2.86

### C=CC[C@H](F)CCC(=O)O

1: C1-C2-C3-C4 -123°; C2-C3-C4-F5 -172°; C3-C4-C6-C7 179°; C4-C6-C7-C8 70°; C6-C7-C8-O9 5° | 0.00
2: C1-C2-C3-C4 -120°; C2-C3-C4-F5 -61°; C3-C4-C6-C7 178°; C4-C6-C7-C8 71°; C6-C7-C8-O9 7° | 0.31
3: C1-C2-C3-C4 4°; C2-C3-C4-F5 -66°; C3-C4-C6-C7 179°; C4-C6-C7-C8 72°; C6-C7-C8-O9 5° | 4.63
4: C1-C2-C3-C4 110°; C2-C3-C4-F5 -180°; C3-C4-C6-C7 57°; C4-C6-C7-C8 176°; C6-C7-C8-O9 5° | 6.46
5: C1-C2-C3-C4 -119°; C2-C3-C4-F5 -170°; C3-C4-C6-C7 -179°; C4-C6-C7-C8 178°; C6-C7-C8-O9 -107° | 7.05

### C=C(C)C(=O)CCC(=O)F

1: C1-C2-C4-O5 -178°; C2-C4-C6-C7 174°; C4-C6-C7-C8 -69°; C6-C7-C8-O9 -11° | 0.00
2: C1-C2-C4-O5 -180°; C2-C4-C6-C7 180°; C4-C6-C7-C8 -180°; C6-C7-C8-O9 0° | 1.79
3: C1-C2-C4-O5 179°; C2-C4-C6-C7 -178°; C4-C6-C7-C8 -58°; C6-C7-C8-O9 152° | 5.73
4: C1-C2-C4-O5 -6°; C2-C4-C6-C7 173°; C4-C6-C7-C8 -70°; C6-C7-C8-O9 -11° | 8.24